Calculated acidities (gas phase, 298.15 K, machine-learned potential, ±2 kJ/mol)

CSC(C=O)C=CC(F)F:

ion formed: atom | deprotonation enthalpy (kJ/mol)
CS[C-](C=O)C=CC(F)F: C | 1374

CSC(C=O)C=Cc1ccc(C(F)(F)F)cc1:

CS[C-](C=O)C=Cc1ccc(C(F)(F)F)cc1: C | 1365

CSC=CC([SiH3])C=O:

CSC=C[C-]([SiH3])C=O: C | 1407

C[Si](C)(C)C=CCC=O:

C[Si](C)(C)C=C[CH-]C=O: C | 1431